# Calculated vibrations (isolated molecules, harmonic)

## CS[C@]1(NC(C)=O)CC[C@@H](C(=O)[C@@H](O)NC(C)=O)C1, C12H20N2O4S

Frequencies (harmonic, cm-1): 17, 22, 26, 41, 48, 56, 72, 86, 93, 100, 141, 146, 163, 183, 185, 195, 225, 254, 265, 311, 343, 370, 376, 391, 410, 466, 483, 487, 496, 551, 565, 584, 608, 627, 633, 661, 689, 730, 742, 777, 828, 834, 897, 919, 944, 973, 976, 985, 994, 1010, 1023, 1028, 1038, 1058, 1061, 1066, 1101, 1137, 1152, 1169, 1182, 1207, 1236, 1249, 1262, 1288, 1294, 1305, 1312, 1346, 1356, 1363, 1370, 1398, 1405, 1406, 1443, 1470, 1478, 1479, 1480, 1487, 1490, 1496, 1496, 1505, 1543, 1556, 1749, 1753, 1771, 3015, 3056, 3057, 3058, 3059, 3061, 3066, 3102, 3117, 3124, 3138, 3141, 3149, 3150, 3155, 3158, 3162, 3628, 3638, 3663
Zero-point energy: 8.783 eV
Entropy at 298.15 K (vibrations below 60 cm^-1 counted as 60): 647.7 J/(mol K)
Rotational constants (GHz): 0.655, 0.176, 0.166

## CS[C@]1(NC(C)=O)CCOC[C@H]1OCc1cc(C)on1, C13H20N2O4S

Frequencies (harmonic, cm-1): 13, 23, 36, 44, 56, 82, 91, 99, 114, 140, 154, 170, 182, 194, 205, 238, 258, 260, 283, 300, 323, 348, 383, 389, 416, 468, 476, 502, 512, 545, 616, 637, 642, 652, 686, 710, 740, 757, 789, 812, 851, 885, 907, 927, 935, 986, 988, 996, 998, 1010, 1013, 1028, 1038, 1046, 1060, 1064, 1070, 1076, 1104, 1142, 1160, 1165, 1175, 1221, 1249, 1262, 1278, 1300, 1306, 1334, 1347, 1349, 1364, 1380, 1395, 1406, 1414, 1420, 1426, 1472, 1476, 1481, 1484, 1487, 1494, 1496, 1504, 1507, 1509, 1517, 1541, 1546, 1658, 1740, 2980, 3010, 3020, 3033, 3050, 3057, 3057, 3058, 3069, 3112, 3115, 3125, 3127, 3135, 3143, 3146, 3155, 3174, 3279, 3614
Zero-point energy: 8.976 eV
Entropy at 298.15 K (vibrations below 60 cm^-1 counted as 60): 631.1 J/(mol K)
Rotational constants (GHz): 0.507, 0.176, 0.150